# Effects of one substituent (calculated, isolated molecules, 298.15 K, machine-learned potential, ±0.02 eV)

## Bond dissociation enthalpy

substituent: molecule; product; bond dissociation enthalpy (eV)
diazomethyl: [N-]=[N+]=CCC(O)CO; [CH2]C=[N+]=[N-] + O[CH]CO; 2.981
vinyl: C=CCC(O)CO; [CH2]C=C + O[CH]CO; 3.154
phenyl: OCC(O)Cc1ccccc1; O[CH]CO + [CH2]c1ccccc1; 3.271
ethynyl: C#CCC(O)CO; C#C[CH2] + O[CH]CO; 3.303
cyano: N#CCC(O)CO; [CH2]C#N + O[CH]CO; 3.479
methylthio: CSCC(O)CO; [CH2]SC + O[CH]CO; 3.494
dimethylamino: CN(C)CC(O)CO; [CH2]N(C)C + O[CH]CO; 3.501
formyl: O=CCC(O)CO; [CH2]C=O + O[CH]CO; 3.523
mercapto: OCC(O)CS; O[CH]CO + [CH2]S; 3.550
amino: NCC(O)CO; [CH2]N + O[CH]CO; 3.556
acetyl: CC(=O)CC(O)CO; [CH2]C(C)=O + O[CH]CO; 3.624
cyclopropyl: OCC(O)CC1CC1; O[CH]CO + [CH2]C1CC1; 3.638
methoxy: COCC(O)CO; [CH2]OC + O[CH]CO; 3.670
carboxy: O=C(O)CC(O)CO; [CH2]C(=O)O + O[CH]CO; 3.677
acetamido: CC(=O)NCC(O)CO; [CH2]NC(C)=O + O[CH]CO; 3.678
tert-butyl: CC(C)(C)CC(O)CO; [CH2]C(C)(C)C + O[CH]CO; 3.681
hydroxy: OCC(O)CO; [CH2]O + O[CH]CO; 3.684
methoxycarbonyl: COC(=O)CC(O)CO; [CH2]C(=O)OC + O[CH]CO; 3.703
methyl: CCC(O)CO; [CH2]C + O[CH]CO; 3.713
ethyl: CCCC(O)CO; [CH2]CC + O[CH]CO; 3.720
isopropyl: CC(C)CC(O)CO; [CH2]C(C)C + O[CH]CO; 3.729
chloro: OCC(O)CCl; O[CH]CO + [CH2]Cl; 3.731
H: CC(O)CO; [CH3] + O[CH]CO; 3.761
carbamoyl: NC(=O)CC(O)CO; [CH2]C(N)=O + O[CH]CO; 3.762
nitro: O=[N+]([O-])CC(O)CO; [CH2][N+](=O)[O-] + O[CH]CO; 3.783
bromo: OCC(O)CBr; O[CH]CO + [CH2]Br; 3.784
benzyl: OCC(O)CCc1ccccc1; O[CH]CO + [CH2]Cc1ccccc1; 3.785
hydroxymethyl: OCCC(O)CO; [CH2]CO + O[CH]CO; 3.826
acetoxy: CC(=O)OCC(O)CO; [CH2]OC(C)=O + O[CH]CO; 3.839
fluoro: OCC(O)CF; O[CH]CO + [CH2]F; 3.844
trifluoromethyl: OCC(O)CC(F)(F)F; O[CH]CO + [CH2]C(F)(F)F; 3.850
aminomethyl: NCCC(O)CO; [CH2]CN + O[CH]CO; 3.904
methylsulfonyl: CS(=O)(=O)CC(O)CO; [CH2]S(C)(=O)=O + O[CH]CO; 3.955

hydroxy: OCC(CO)c1ccco1; O[CH]C(CO)c1ccco1 + [H]; 4.079
methoxy: COCC(CO)c1ccco1; COCC([CH]O)c1ccco1 + [H]; 4.088
4-nitrophenyl: O=[N+]([O-])c1ccc(CC(CO)c2ccco2)cc1; O=[N+]([O-])c1ccc(CC([CH]O)c2ccco2)cc1 + [H]; 4.136
2-furyl: OCC(Cc1ccco1)c1ccco1; O[CH]C(Cc1ccco1)c1ccco1 + [H]; 4.140
H: CC(CO)c1ccco1; CC([CH]O)c1ccco1 + [H]; 4.170
dihydroxyboryl: OCC(CB(O)O)c1ccco1; O[CH]C(CB(O)O)c1ccco1 + [H]; 4.180
acetoxy: CC(=O)OCC(CO)c1ccco1; CC(=O)OCC([CH]O)c1ccco1 + [H]; 4.186

## Proton affinity

substituent: molecule; product; proton affinity (eV)
cyano: N#Cc1ccnc(F)n1; N#Cc1ccnc(F)[nH+]1; 8.254
fluoro: Fc1ccnc(F)n1; Fc1ccnc(F)[nH+]1; 8.336
methylsulfonyl: CS(=O)(=O)c1ccnc(F)n1; CS(=O)(=O)c1ccnc(F)[nH+]1; 8.568
carbamoyl: NC(=O)c1ccnc(F)n1; NC(=O)c1ccnc(F)[nH+]1; 8.761
acetyl: CC(=O)c1ccnc(F)n1; CC(=O)c1ccnc(F)[nH+]1; 8.854
ethynyl: C#Cc1ccnc(F)n1; C#Cc1ccnc(F)[nH+]1; 8.892
methoxycarbonyl: COC(=O)c1ccnc(F)n1; COC(=O)c1ccnc(F)[nH+]1; 8.996
vinyl: C=Cc1ccnc(F)n1; C=Cc1ccnc(F)[nH+]1; 8.998